## Vibrations, calculated (gas phase, harmonic)

### OCCc1cnnc2ncncc12, C8H8N4O

Frequencies (harmonic, cm-1): 61, 76, 129, 169, 176, 239, 253, 295, 402, 444, 469, 479, 499, 560, 574, 629, 700, 726, 842, 851, 877, 898, 927, 943, 969, 1010, 1031, 1061, 1095, 1104, 1146, 1161, 1206, 1259, 1284, 1294, 1322, 1325, 1377, 1400, 1418, 1450, 1452, 1490, 1513, 1529, 1569, 1617, 1643, 3016, 3053, 3067, 3109, 3184, 3195, 3198, 3858
Zero-point energy: 4.378 eV
Entropy at 298.15 K (vibrations below 60 cm^-1 counted as 60): 423.0 J/(mol K)
Rotational constants (GHz): 1.197, 0.784, 0.515

### CC(C)(C)C(C)(C)c1nonc1CNc1ccno1, C13H20N4O2

Frequencies (harmonic, cm-1): 30, 45, 61, 74, 88, 122, 150, 179, 232, 239, 254, 263, 274, 280, 293, 299, 311, 325, 351, 367, 376, 383, 399, 414, 431, 461, 502, 512, 578, 596, 624, 641, 682, 703, 736, 757, 772, 808, 863, 898, 912, 927, 932, 946, 951, 952, 954, 962, 971, 979, 1020, 1028, 1052, 1055, 1056, 1062, 1112, 1149, 1186, 1201, 1230, 1244, 1270, 1271, 1274, 1285, 1309, 1366, 1398, 1404, 1404, 1410, 1418, 1422, 1438, 1479, 1486, 1489, 1491, 1495, 1497, 1501, 1507, 1513, 1516, 1521, 1530, 1534, 1569, 1591, 1661, 3032, 3034, 3036, 3040, 3041, 3047, 3103, 3106, 3110, 3111, 3118, 3121, 3127, 3128, 3130, 3142, 3156, 3248, 3290, 3605
Zero-point energy: 8.929 eV
Entropy at 298.15 K (vibrations below 60 cm^-1 counted as 60): 568.5 J/(mol K)
Rotational constants (GHz): 0.573, 0.288, 0.246

### C=C(C)CC(=O)/N=C/CN, C7H12N2O

Frequencies (harmonic, cm-1): 12, 45, 51, 97, 136, 146, 174, 184, 261, 270, 359, 401, 424, 488, 601, 647, 691, 739, 820, 861, 895, 908, 921, 954, 969, 997, 1008, 1049, 1070, 1153, 1173, 1194, 1259, 1301, 1327, 1380, 1390, 1396, 1420, 1450, 1468, 1470, 1489, 1499, 1678, 1706, 1715, 1764, 3027, 3029, 3044, 3062, 3069, 3085, 3124, 3131, 3145, 3235, 3505, 3579
Zero-point energy: 5.049 eV
Entropy at 298.15 K (vibrations below 60 cm^-1 counted as 60): 452.0 J/(mol K)
Rotational constants (GHz): 1.819, 0.816, 0.683

### O=C(O[C@H]1CCC[C@H]2CCSC[C@H]21)N1CCC[C@H]2CCCN[C@@H]21, C18H30N2O2S

Frequencies (harmonic, cm-1): 26, 44, 53, 69, 92, 104, 112, 133, 160, 166, 190, 214, 233, 271, 273, 297, 304, 315, 337, 356, 380, 382, 405, 418, 423, 444, 448, 462, 489, 518, 567, 585, 616, 634, 671, 698, 715, 745, 768, 774, 783, 828, 832, 849, 859, 866, 876, 881, 890, 904, 909, 934, 938, 960, 980, 988, 998, 1014, 1029, 1039, 1047, 1062, 1081, 1084, 1095, 1096, 1109, 1114, 1125, 1130, 1142, 1152, 1171, 1176, 1190, 1194, 1203, 1218, 1226, 1243, 1252, 1260, 1275, 1282, 1295, 1304, 1312, 1314, 1327, 1329, 1337, 1341, 1353, 1357, 1361, 1366, 1370, 1378, 1380, 1382, 1386, 1390, 1394, 1404, 1408, 1416, 1420, 1425, 1455, 1463, 1472, 1481, 1484, 1485, 1486, 1493, 1493, 1499, 1503, 1506, 1508, 1513, 1760, 2921, 2955, 2979, 2990, 3008, 3016, 3018, 3024, 3028, 3031, 3035, 3036, 3037, 3039, 3048, 3058, 3066, 3069, 3078, 3082, 3085, 3089, 3090, 3090, 3093, 3101, 3102, 3109, 3152, 3517
Zero-point energy: 12.923 eV
Entropy at 298.15 K (vibrations below 60 cm^-1 counted as 60): 609.9 J/(mol K)
Rotational constants (GHz): 0.357, 0.214, 0.190

### O=C(O[C@H]1CCC[C@H]2CCSC[C@@H]21)N1CCC[C@H]2CCCN[C@@H]21, C18H30N2O2S

Frequencies (harmonic, cm-1): 18, 30, 45, 68, 88, 107, 124, 133, 150, 188, 204, 228, 239, 264, 279, 310, 318, 327, 346, 348, 367, 388, 396, 409, 426, 446, 466, 482, 487, 498, 530, 553, 556, 573, 636, 672, 697, 779, 786, 792, 805, 832, 852, 858, 864, 869, 880, 892, 898, 904, 915, 927, 929, 960, 972, 1000, 1005, 1013, 1030, 1043, 1053, 1054, 1082, 1083, 1091, 1113, 1122, 1123, 1128, 1133, 1154, 1163, 1171, 1172, 1174, 1190, 1212, 1219, 1224, 1232, 1249, 1256, 1261, 1274, 1280, 1295, 1304, 1316, 1319, 1323, 1327, 1343, 1343, 1357, 1366, 1373, 1375, 1378, 1382, 1386, 1388, 1390, 1392, 1394, 1397, 1400, 1401, 1411, 1448, 1460, 1473, 1481, 1484, 1487, 1490, 1492, 1495, 1496, 1501, 1504, 1507, 1520, 1745, 2973, 2981, 3000, 3004, 3009, 3012, 3013, 3016, 3017, 3025, 3025, 3032, 3032, 3034, 3046, 3052, 3064, 3064, 3070, 3070, 3075, 3076, 3083, 3085, 3092, 3094, 3106, 3114, 3160, 3528
Zero-point energy: 12.913 eV
Entropy at 298.15 K (vibrations below 60 cm^-1 counted as 60): 611.1 J/(mol K)
Rotational constants (GHz): 0.420, 0.141, 0.125

### CCOc1c(NO)cccc1C(=O)c1cc(NN)cc(C(=O)O)c1, C16H17N3O5

Frequencies (harmonic, cm-1): 18, 21, 34, 39, 50, 78, 88, 106, 122, 132, 147, 149, 157, 187, 196, 218, 230, 247, 272, 305, 315, 326, 344, 347, 356, 362, 383, 435, 458, 477, 521, 536, 544, 562, 569, 603, 619, 642, 644, 657, 690, 705, 743, 769, 777, 790, 811, 826, 834, 866, 903, 909, 915, 919, 924, 932, 944, 986, 988, 1008, 1050, 1069, 1096, 1102, 1132, 1142, 1157, 1180, 1188, 1195, 1219, 1254, 1278, 1290, 1301, 1313, 1323, 1334, 1347, 1366, 1392, 1402, 1412, 1428, 1452, 1464, 1481, 1492, 1500, 1509, 1518, 1531, 1540, 1636, 1644, 1646, 1652, 1695, 1719, 1798, 3038, 3048, 3102, 3129, 3137, 3188, 3188, 3203, 3210, 3226, 3230, 3453, 3507, 3565, 3606, 3778, 3827
Zero-point energy: 8.767 eV
Entropy at 298.15 K (vibrations below 60 cm^-1 counted as 60): 664.5 J/(mol K)
Rotational constants (GHz): 0.339, 0.138, 0.109